**Computed heats of reaction (isolated molecules, 298.15 K, from a machine-learned potential, ±2 kJ/mol)**

reaction: reaction enthalpy (kJ/mol); ΔG (kJ/mol)
- CN(C)COC[N+](=O)[O-] + ClCl (chlorine) ⇌ CN(C)COC(Cl)[N+](=O)[O-] + Cl (hydrogen chloride): -110.1; -107.3
- COC (dimethyl ether) + ClCl (chlorine) ⇌ COCCl + Cl (hydrogen chloride): -136.1; -136.2
- COC(=O)COCBr + N (ammonia) ⇌ COC(=O)COCN + Br (hydrogen bromide): 4.9; 7.2
- COC(=O)COCCO + O (water) ⇌ CO (methanol) + O=C(O)COCCO: 23.8; 15.1
- COC(=O)COCCl + ClCl (chlorine) ⇌ COC(=O)C(Cl)OCCl + Cl (hydrogen chloride): -112.7; -110.1
- COC(=O)COCN + C (methane) ⇌ COC(C)=O (methyl acetate) + COCN: 8.9; -3.3